Calculated enthalpies of homolysis (gas phase, 298.15 K, some bonds left out, ±0.6 kcal/mol)

CC(=O)NCOC(=O)C(N)C(N)=O

bond: radicals formed | enthalpy of homolysis (kcal/mol)
- N-H: CC(=O)NCOC(=O)C(N)C([NH])=O + hydrogen atom, [H] | 116.8
- N-H: CC(=O)[N]COC(=O)C(N)C(N)=O + hydrogen atom, [H] | 110.9
- C-O: CC(=O)NC[O] + NC(=O)C(N)[C]=O | 102.7
- N-H: CC(=O)NCOC(=O)C([NH])C(N)=O + hydrogen atom, [H] | 102.7
- C-N: CC(=O)NCOC(=O)C(N)[C]=O + amino radical, [NH2] | 102.1
- C-N: CC([NH])=O + [CH2]OC(=O)C(N)C(N)=O | 100.2
- C-H: [CH2]C(=O)NCOC(=O)C(N)C(N)=O + hydrogen atom, [H] | 99.2
- C-H: CC(=O)N[CH]OC(=O)C(N)C(N)=O + hydrogen atom, [H] | 99.1
- C-N: acetyl radical, C[C]=O + [NH]COC(=O)C(N)C(N)=O | 98.9
- C-C: methyl radical, [CH3] + NC(=O)C(N)C(=O)OCN[C]=O | 89.9
- C-O: [CH2]NC(C)=O + NC(=O)C(N)C([O])=O | 88.5
- C-N: CC(=O)NCOC(=O)[CH]C(N)=O + amino radical, [NH2] | 79.9
- C-C: CC(=O)NCO[C]=O + N[CH]C(N)=O | 76.4
- C-H: CC(=O)NCOC(=O)[C](N)C(N)=O + hydrogen atom, [H] | 72.4
- C-C: CC(=O)NCOC(=O)[CH]N + N[C]=O | 68.2

CC(=O)NCOC(=O)C(N)C1CC1

- N-H: CC(=O)[N]COC(=O)C(N)C1CC1 + hydrogen atom, [H] | 112.6
- C-H: CC(=O)NCOC(=O)C(N)C1[CH]C1 + hydrogen atom, [H] | 109.4
- C-H: CC(=O)NCOC(=O)C(N)[C]1CC1 + hydrogen atom, [H] | 107.7
- N-H: CC(=O)NCOC(=O)C([NH])C1CC1 + hydrogen atom, [H] | 101.6
- C-O: CC(=O)NC[O] + NC([C]=O)C1CC1 | 100.7
- C-H: CC(=O)N[CH]OC(=O)C(N)C1CC1 + hydrogen atom, [H] | 99.5
- C-N: CC([NH])=O + [CH2]OC(=O)C(N)C1CC1 | 99.1
- C-N: acetyl radical, C[C]=O + [NH]COC(=O)C(N)C1CC1 | 98.5
- C-H: [CH2]C(=O)NCOC(=O)C(N)C1CC1 + hydrogen atom, [H] | 98.4
- C-C: methyl radical, [CH3] + NC(C(=O)OCN[C]=O)C1CC1 | 89.4
- C-C: CC(=O)NCO[C]=O + N[CH]C1CC1 | 86.1
- C-C: CC(=O)NCOC(=O)[CH]N + [CH]1CC1 | 79.0
- C-H: CC(=O)NCOC(=O)[C](N)C1CC1 + hydrogen atom, [H] | 78.3
- C-N: CC(=O)NCOC(=O)[CH]C1CC1 + amino radical, [NH2] | 76.4

CC(=O)NCOC(=O)C(N)CO

- N-H: CC(=O)[N]COC(=O)C(N)CO + hydrogen atom, [H] | 111.9
- O-H: CC(=O)NCOC(=O)C(N)C[O] + hydrogen atom, [H] | 108.0
- N-H: CC(=O)NCOC(=O)C([NH])CO + hydrogen atom, [H] | 102.6
- C-O: CC(=O)NC[O] + NC([C]=O)CO | 101.1
- C-N: CC([NH])=O + [CH2]OC(=O)C(N)CO | 99.1
- C-H: [CH2]C(=O)NCOC(=O)C(N)CO + hydrogen atom, [H] | 98.5
- C-H: CC(=O)N[CH]OC(=O)C(N)CO + hydrogen atom, [H] | 98.5
- C-N: acetyl radical, C[C]=O + [NH]COC(=O)C(N)CO | 98.3
- C-O: [CH2]C(N)C(=O)OCNC(C)=O + hydroxyl radical, [OH] | 97.0
- C-H: CC(=O)NCOC(=O)C(N)[CH]O + hydrogen atom, [H] | 94.2
- C-C: methyl radical, [CH3] + NC(CO)C(=O)OCN[C]=O | 91.1
- C-C: CC(=O)NCO[C]=O + N[CH]CO | 88.3
- C-N: CC(=O)NCOC(=O)[CH]CO + amino radical, [NH2] | 82.5
- C-H: CC(=O)NCOC(=O)[C](N)CO + hydrogen atom, [H] | 80.2
- C-C: CC(=O)NCOC(=O)[CH]N + [CH2]O | 69.2

CC(=O)NCOC(=O)C(N)Cc1ccccc1

- C-H: CC(=O)NCOC(=O)C(N)Cc1cc[c]cc1 + hydrogen atom, [H] | 112.9
- C-H: CC(=O)NCOC(=O)C(N)Cc1c[c]ccc1 + hydrogen atom, [H] | 112.5
- C-H: CC(=O)NCOC(=O)C(N)Cc1[c]cccc1 + hydrogen atom, [H] | 112.4
- N-H: CC(=O)[N]COC(=O)C(N)Cc1ccccc1 + hydrogen atom, [H] | 110.6
- C-C: [CH2]C(N)C(=O)OCNC(C)=O + phenyl radical, [c]1ccccc1 | 104.6
- N-H: CC(=O)NCOC(=O)C([NH])Cc1ccccc1 + hydrogen atom, [H] | 101.3
- C-O: CC(=O)NC[O] + NC([C]=O)Cc1ccccc1 | 100.5
- C-N: CC([NH])=O + [CH2]OC(=O)C(N)Cc1ccccc1 | 99.9
- C-H: [CH2]C(=O)NCOC(=O)C(N)Cc1ccccc1 + hydrogen atom, [H] | 98.4
- C-N: acetyl radical, C[C]=O + [NH]COC(=O)C(N)Cc1ccccc1 | 98.3
- C-H: CC(=O)N[CH]OC(=O)C(N)Cc1ccccc1 + hydrogen atom, [H] | 98.1
- C-H: CC(=O)NCOC(=O)C(N)[CH]c1ccccc1 + hydrogen atom, [H] | 90.3
- C-C: methyl radical, [CH3] + NC(Cc1ccccc1)C(=O)OCN[C]=O | 89.2
- C-C: CC(=O)NCO[C]=O + N[CH]Cc1ccccc1 | 87.4
- C-N: CC(=O)NCOC(=O)[CH]Cc1ccccc1 + amino radical, [NH2] | 81.8
- C-H: CC(=O)NCOC(=O)[C](N)Cc1ccccc1 + hydrogen atom, [H] | 78.5
- C-C: CC(=O)NCOC(=O)[CH]N + benzyl radical, [CH2]c1ccccc1 | 59.1

CC(=O)NCOC(=O)C(N)Cl

- N-H: CC(=O)[N]COC(=O)C(N)Cl + hydrogen atom, [H] | 111.4
- N-H: CC(=O)NCOC(=O)C([NH])Cl + hydrogen atom, [H] | 106.5
- C-O: CC(=O)NC[O] + NC(Cl)[C]=O | 102.4
- C-H: CC(=O)N[CH]OC(=O)C(N)Cl + hydrogen atom, [H] | 99.9
- C-N: CC([NH])=O + [CH2]OC(=O)C(N)Cl | 99.6
- C-H: [CH2]C(=O)NCOC(=O)C(N)Cl + hydrogen atom, [H] | 98.5
- C-N: acetyl radical, C[C]=O + [NH]COC(=O)C(N)Cl | 98.5
- C-O: [CH2]NC(C)=O + NC(Cl)C([O])=O | 90.0
- C-C: methyl radical, [CH3] + NC(Cl)C(=O)OCN[C]=O | 89.9
- C-C: CC(=O)NCO[C]=O + N[CH]Cl | 87.5
- C-H: CC(=O)NCOC(=O)[C](N)Cl + hydrogen atom, [H] | 87.0
- C-N: CC(=O)NCOC(=O)[CH]Cl + amino radical, [NH2] | 83.6
- C-Cl: CC(=O)NCOC(=O)[CH]N + chlorine atom, [Cl] | 66.1

CC(=O)NCOC(=O)C(N)N(C)C

- N-H: CC(=O)[N]COC(=O)C(N)N(C)C + hydrogen atom, [H] | 110.8
- N-H: CC(=O)NCOC(=O)C([NH])N(C)C + hydrogen atom, [H] | 104.8
- C-O: CC(=O)NC[O] + CN(C)C(N)[C]=O | 101.0
- C-N: CC([NH])=O + [CH2]OC(=O)C(N)N(C)C | 99.8
- C-N: acetyl radical, C[C]=O + CN(C)C(N)C(=O)OC[NH] | 99.1
- C-H: CC(=O)N[CH]OC(=O)C(N)N(C)C + hydrogen atom, [H] | 98.9
- C-H: [CH2]C(=O)NCOC(=O)C(N)N(C)C + hydrogen atom, [H] | 98.4
- C-H: [CH2]N(C)C(N)C(=O)OCNC(C)=O + hydrogen atom, [H] | 93.3
- C-C: methyl radical, [CH3] + CN(C)C(N)C(=O)OCN[C]=O | 89.5
- C-C: CC(=O)NCO[C]=O + CN(C)[CH]N | 86.0
- C-N: C[N]C(N)C(=O)OCNC(C)=O + methyl radical, [CH3] | 80.4
- C-H: CC(=O)NCOC(=O)[C](N)N(C)C + hydrogen atom, [H] | 78.9
- C-N: CC(=O)NCOC(=O)[CH]N(C)C + amino radical, [NH2] | 70.2
- C-N: CC(=O)NCOC(=O)[CH]N + C[N]C | 61.8